# Calculated enthalpies of homolysis (isolated molecules, 298.15 K, from a machine-learned potential, ±0.02 eV)

## CC(=O)c1c[nH]c(C)n1

{"bond": "C-C", "radicals_formed": "[CH3] (methyl radical) + Cc1nc([C]=O)c[nH]1", "enthalpy_of_homolysis_ev": 3.797}
{"bond": "C-C", "radicals_formed": "C[C]=O (acetyl radical) + Cc1n[c]c[nH]1", "enthalpy_of_homolysis_ev": 4.591}
{"bond": "C-C", "radicals_formed": "CC(=O)c1c[nH][c]n1 + [CH3] (methyl radical)", "enthalpy_of_homolysis_ev": 4.787}
{"bond": "C-H", "radicals_formed": "[CH2]C(=O)c1c[nH]c(C)n1 + [H] (hydrogen atom)", "enthalpy_of_homolysis_ev": 4.154}
{"bond": "C-H", "radicals_formed": "CC(=O)c1[c][nH]c(C)n1 + [H] (hydrogen atom)", "enthalpy_of_homolysis_ev": 5.264}
{"bond": "N-H", "radicals_formed": "CC(=O)C1=C[N]C(C)=N1 + [H] (hydrogen atom)", "enthalpy_of_homolysis_ev": 4.109}
{"bond": "C-H", "radicals_formed": "[CH2]c1nc(C(C)=O)c[nH]1 + [H] (hydrogen atom)", "enthalpy_of_homolysis_ev": 3.920}

## CC(=O)c1c[nH]c(Cc2ccccc2)n1

{"bond": "C-C", "radicals_formed": "[CH3] (methyl radical) + O=[C]c1c[nH]c(Cc2ccccc2)n1", "enthalpy_of_homolysis_ev": 3.795}
{"bond": "C-C", "radicals_formed": "C[C]=O (acetyl radical) + [c]1c[nH]c(Cc2ccccc2)n1", "enthalpy_of_homolysis_ev": 4.585}
{"bond": "C-C", "radicals_formed": "CC(=O)c1c[nH][c]n1 + [CH2]c1ccccc1 (benzyl radical)", "enthalpy_of_homolysis_ev": 4.271}
{"bond": "C-C", "radicals_formed": "[CH2]c1nc(C(C)=O)c[nH]1 + [c]1ccccc1 (phenyl radical)", "enthalpy_of_homolysis_ev": 3.988}
{"bond": "C-H", "radicals_formed": "[CH2]C(=O)c1c[nH]c(Cc2ccccc2)n1 + [H] (hydrogen atom)", "enthalpy_of_homolysis_ev": 4.154}
{"bond": "C-H", "radicals_formed": "CC(=O)c1[c][nH]c(Cc2ccccc2)n1 + [H] (hydrogen atom)", "enthalpy_of_homolysis_ev": 5.267}
{"bond": "N-H", "radicals_formed": "CC(=O)C1=C[N]C(Cc2ccccc2)=N1 + [H] (hydrogen atom)", "enthalpy_of_homolysis_ev": 4.166}
{"bond": "C-H", "radicals_formed": "CC(=O)c1c[nH]c([CH]c2ccccc2)n1 + [H] (hydrogen atom)", "enthalpy_of_homolysis_ev": 3.602}
{"bond": "C-H", "radicals_formed": "CC(=O)c1c[nH]c(Cc2[c]cccc2)n1 + [H] (hydrogen atom)", "enthalpy_of_homolysis_ev": 4.884}
{"bond": "C-H", "radicals_formed": "CC(=O)c1c[nH]c(Cc2c[c]ccc2)n1 + [H] (hydrogen atom)", "enthalpy_of_homolysis_ev": 4.891}
{"bond": "C-H", "radicals_formed": "CC(=O)c1c[nH]c(Cc2cc[c]cc2)n1 + [H] (hydrogen atom)", "enthalpy_of_homolysis_ev": 4.905}

## CC(=O)c1c[nH]c(F)n1

{"bond": "C-C", "radicals_formed": "[CH3] (methyl radical) + O=[C]c1c[nH]c(F)n1", "enthalpy_of_homolysis_ev": 3.817}
{"bond": "C-C", "radicals_formed": "C[C]=O (acetyl radical) + Fc1n[c]c[nH]1", "enthalpy_of_homolysis_ev": 4.599}
{"bond": "C-F", "radicals_formed": "CC(=O)c1c[nH][c]n1 + [F] (fluorine atom)", "enthalpy_of_homolysis_ev": 5.600}
{"bond": "C-H", "radicals_formed": "[CH2]C(=O)c1c[nH]c(F)n1 + [H] (hydrogen atom)", "enthalpy_of_homolysis_ev": 4.153}
{"bond": "C-H", "radicals_formed": "CC(=O)c1[c][nH]c(F)n1 + [H] (hydrogen atom)", "enthalpy_of_homolysis_ev": 5.300}
{"bond": "N-H", "radicals_formed": "CC(=O)C1=C[N]C(F)=N1 + [H] (hydrogen atom)", "enthalpy_of_homolysis_ev": 3.966}

## CC(=O)c1c[nH]c(N(C)C)n1

{"bond": "C-C", "radicals_formed": "[CH3] (methyl radical) + CN(C)c1nc([C]=O)c[nH]1", "enthalpy_of_homolysis_ev": 3.773}
{"bond": "C-C", "radicals_formed": "C[C]=O (acetyl radical) + CN(C)c1n[c]c[nH]1", "enthalpy_of_homolysis_ev": 4.606}
{"bond": "C-N", "radicals_formed": "CC(=O)c1c[nH][c]n1 + C[N]C", "enthalpy_of_homolysis_ev": 4.460}
{"bond": "C-N", "radicals_formed": "C[N]c1nc(C(C)=O)c[nH]1 + [CH3] (methyl radical)", "enthalpy_of_homolysis_ev": 2.866}
{"bond": "C-H", "radicals_formed": "[CH2]C(=O)c1c[nH]c(N(C)C)n1 + [H] (hydrogen atom)", "enthalpy_of_homolysis_ev": 4.157}
{"bond": "C-H", "radicals_formed": "CC(=O)c1[c][nH]c(N(C)C)n1 + [H] (hydrogen atom)", "enthalpy_of_homolysis_ev": 5.264}
{"bond": "N-H", "radicals_formed": "CC(=O)C1=C[N]C(N(C)C)=N1 + [H] (hydrogen atom)", "enthalpy_of_homolysis_ev": 3.339}
{"bond": "C-H", "radicals_formed": "[CH2]N(C)c1nc(C(C)=O)c[nH]1 + [H] (hydrogen atom)", "enthalpy_of_homolysis_ev": 3.959}